## Reaction enthalpies from bond strengths (computed, gas phase, 298.15 K, bond dissociation enthalpies in kcal/mol, machine-learned potential, ±0.5 kcal/mol)

N#CCNC(=O)NCBr + OO -> O=C(O)NCBr + N#CCNO: ΔH -28.3 kcal/mol
  broken: C-N in N#CCNC(=O)NCBr 96.2, O-O in OO 50.1
  formed: C-O in O=C(O)NCBr 110.7, N-O in N#CCNO 63.9